Relaxed molecules, calculated positions (Å). Atoms in no particular order

atom x y z
C1 0.87 -1.52 1.62
H2 1.84 -1.52 1.11
N3 -0.54 1.52 -2.07
H4 1.53 0.84 0.85
H5 1.04 -1.34 2.68
H6 0.43 -2.51 1.50
H7 -1.02 -0.41 1.46
N8 0.53 0.87 0.74
H9 -1.81 0.79 -0.50
C10 0.13 -0.03 -0.37
H11 -1.30 1.88 -2.63
H12 -1.41 -0.35 -1.79
H13 -0.20 2.28 -1.51
C14 -0.02 -0.46 1.04
H15 0.94 -0.49 -0.93
C16 -1.02 0.46 -1.18

SMILES: C[C@H]1N[C@@H]1CN

atom x y z
Si1 0.71 -2.32 -0.50
H2 -0.50 -2.65 -1.28
C3 -0.61 0.26 -0.21
O4 0.32 0.32 -1.31
H5 1.92 -2.68 -1.25
B6 -0.72 1.61 0.58
C7 0.68 -0.48 -0.17
H8 1.46 -0.03 0.44
H9 0.70 -3.05 0.78
H10 -1.50 -0.33 -0.43
H11 0.67 2.38 -0.47
H12 -1.62 2.60 1.98
O13 0.14 2.62 0.29
O14 -1.65 1.74 1.56

SMILES: OB(O)[C@H]1O[C@@H]1[SiH3]